Calculated enthalpies of isomers (isolated molecules, 298.15 K, ±1 kJ/mol)

**C6H8F3NO4**

{"isomer": "CO/C(CC(=O)O)=N/COC(F)(F)F", "relative_enthalpy_kj_per_mol": 0}
{"isomer": "CO/C(CC(=O)O)=N\\COC(F)(F)F", "relative_enthalpy_kj_per_mol": 11}

**C9H16O2S2**

{"isomer": "CS(=O)(=O)[C@H]1CC[C@@H]2SCCC[C@H]12", "relative_enthalpy_kj_per_mol": 0}
{"isomer": "CS(=O)(=O)[C@H]1CC[C@H]2SCCC[C@@H]21", "relative_enthalpy_kj_per_mol": 3}
{"isomer": "CS(=O)(=O)[C@H]1CC[C@H]2SCCC[C@H]21", "relative_enthalpy_kj_per_mol": 14}
{"isomer": "CS(=O)(=O)[C@H]1CC[C@@H]2SCCC[C@@H]12", "relative_enthalpy_kj_per_mol": 9}